**Computed acidities (gas phase, 298.15 K, from a machine-learned potential, ±0.02 eV)**

CN(CC=O)C(=O)C[N+](=O)[O-]

ion formed                      atom  deprotonation enthalpy (eV)
CN(CC=O)C(=O)[CH-][N+](=O)[O-]  C     14.373
CN([CH-]C=O)C(=O)C[N+](=O)[O-]  C     14.503

CC(=O)Oc1c(CN)cccc1C(N)=O

ion formed                      atom  deprotonation enthalpy (eV)
CC(=O)Oc1c(CN)cccc1C([NH-])=O   N     15.109
[CH2-]C(=O)Oc1c(CN)cccc1C(N)=O  C     15.171
CC(=O)Oc1c(C[NH-])cccc1C(N)=O   N     16.292